# Tautomers (calculated, isolated molecules, 298.15 K, ±2 kJ/mol)

{"tautomer_a": "CC(=O)Oc1ccc(OC(C)=O)cc1", "tautomer_b": "C=C(O)Oc1ccc(OC(C)=O)cc1", "delta_h_a_to_b_kj_per_mol": 102, "delta_g_a_to_b_kj_per_mol": 102}
{"tautomer_a": "CC(=O)Oc1ccc(OC(C)=O)cc1", "tautomer_b": "C=C(O)Oc1ccc(OC(=C)O)cc1", "delta_h_a_to_b_kj_per_mol": 204, "delta_g_a_to_b_kj_per_mol": 208}
{"tautomer_a": "CC(=O)Oc1ccc(OS(=O)(=O)O)cc1", "tautomer_b": "C=C(O)Oc1ccc(OS(=O)(=O)O)cc1", "delta_h_a_to_b_kj_per_mol": 104, "delta_g_a_to_b_kj_per_mol": 106}
{"tautomer_a": "CC(=O)c1ccc(C)cc1", "tautomer_b": "C=C1C=CC(C(=C)O)C=C1", "delta_h_a_to_b_kj_per_mol": 176, "delta_g_a_to_b_kj_per_mol": 179}
{"tautomer_a": "CC(=O)c1ccc(C)cc1", "tautomer_b": "C=C(O)c1ccc(C)cc1", "delta_h_a_to_b_kj_per_mol": 53, "delta_g_a_to_b_kj_per_mol": 54}
{"tautomer_a": "CC(=O)c1ccc(C)cc1", "tautomer_b": "C=c1ccc(=C(C)O)cc1", "delta_h_a_to_b_kj_per_mol": 126, "delta_g_a_to_b_kj_per_mol": 128}